**Bond lengths and angles, computed (isolated molecules, atoms numbered as in the SMILES, hydrogens last)**

CNc1ncsn1:

bond    length (Å)
C1-N2   1.447
N2-C3   1.359
C3:N4   1.377
N4:C5   1.303
C5:S6   1.704
S6:N7   1.651
N7:C3   1.318
C1-H8   1.087
C1-H9   1.092
C1-H10  1.086
N2-H11  1.004
C5-H12  1.079

angle     value (degrees)
C1-N2-C3  119.7
N2-C3-N4  118.3
N2-C3-N7  122.0
N4-C3-N7  119.7
C3-N4-C5  107.6
N4-C5-S6  113.0
C5-S6-N7  92.6
S6-N7-C3  107.2

C#C[C@@H](OC)[C@@H](C)c1cc([C@@H](C)CS(C)(=O)=O)c(CCO)nn1:

bond     length (Å)
C1#C2    1.205
C2-C3    1.469
C3-O4    1.416
O4-C5    1.415
C3-C6    1.531
C6-C7    1.525
C6-C8    1.506
C8:C9    1.394
C9:C10   1.380
C10-C11  1.513
C11-C12  1.530
C11-C13  1.531
C13-S14  1.788
S14-C15  1.767
S14=O16  1.434
S14=O17  1.436
C10:C18  1.412
C18-C19  1.510
C19-C20  1.524
C20-O21  1.408
C18:N22  1.335
N22:N23  1.329
N23:C8   1.328
C1-H24   1.062
C3-H25   1.097
C5-H26   1.093
C5-H27   1.086
C5-H28   1.091
C6-H29   1.091
C7-H30   1.089
C7-H31   1.088
C7-H32   1.089
C9-H33   1.083
C11-H34  1.091
C12-H35  1.089
C12-H36  1.089
C12-H37  1.087
C13-H38  1.089
C13-H39  1.092
C15-H40  1.089
C15-H41  1.086
C15-H42  1.087
C19-H43  1.090
C19-H44  1.093
C20-H45  1.095
C20-H46  1.089
O21-H47  0.966

angle       value (degrees)
C1-C2-C3    179.2
C2-C3-O4    111.4
C2-C3-C6    111.7
O4-C3-C6    106.9
C3-O4-C5    112.5
C3-C6-C7    111.5
C3-C6-C8    108.1
C7-C6-C8    111.3
C6-C8-C9    122.3
C6-C8-N23   115.9
C9-C8-N23   121.8
C8-C9-C10   119.5
C9-C10-C11  118.4
C9-C10-C18  115.9